Computed enthalpies of isomers (isolated molecules, 298.15 K)

C15H21N3O4 (±0.3 kcal/mol)

isomer: relative enthalpy (kcal/mol)
CC(C)[C@@H]1C[C@H]2CCN(C(=O)Oc3ccon3)[C@H]2N(C=O)C1: 0.0
CC(C)[C@@H]1C[C@@H]2CCN(C(=O)Oc3ccon3)[C@@H]2N(C=O)C1: 3.4
CC(C)[C@@H]1C[C@@H]2CCN(C(=O)Oc3ccon3)[C@H]2N(C=O)C1: 6.9
CC(C)[C@@H]1C[C@H]2CCN(C(=O)Oc3ccon3)[C@@H]2N(C=O)C1: 7.5

C8H9FO3 (±0.2 kcal/mol)

C=C/C=C(\OC(C)=O)C(=O)CF: 0.0
C=C/C=C(/OC(C)=O)C(=O)CF: 1.9

C7H13NO4 (±0.5 kcal/mol)

NCCC(=O)C[C@@H](O)CC(=O)O: 0.0
COC(=O)CC(=N)OCCCO: 18.2